Computed heats of reaction (gas phase, 298.15 K, machine-learned potential, ±0.03 eV)

reaction	reaction enthalpy (eV)	Gibbs energy of reaction (eV)
CC1CC(F)C(=O)O1 + ClCl (chlorine) ⇌ CC1OC(=O)C(F)C1Cl + Cl (hydrogen chloride)	-1.188	-1.166
CC1CC(F)C(=O)O1 + ClCl (chlorine) ⇌ CC1CC(F)(Cl)C(=O)O1 + Cl (hydrogen chloride)	-1.282	-1.244
[N-]=[N+]=CC=CC(F)(F)F + O (water) ⇌ [N-]=[N+]=CC(O)CC(F)(F)F	-0.265	0.229
[N-]=[N+]=CC=CC(F)(F)F + Cl (hydrogen chloride) ⇌ [N-]=[N+]=CCC(Cl)C(F)(F)F	-0.288	0.178
[N-]=[N+]=CC=CC(F)(F)F + C (methane) ⇌ CC=CC=[N+]=[N-] + FC(F)F (fluoroform)	0.308	0.231
[N-]=[N+]=CC=CC(F)(F)F + O (water) ⇌ OCC=CC(F)(F)F + N#N (nitrogen)	-2.234	-2.215
[N-]=[N+]=CC=CC(F)(F)F + Br (hydrogen bromide) ⇌ [N-]=[N+]=CC(Br)CC(F)(F)F	-0.531	-0.057
[N-]=[N+]=CC=CC(F)(F)F + Br (hydrogen bromide) ⇌ [N-]=[N+]=CCC(Br)C(F)(F)F	-0.368	0.103
[N-]=[N+]=CC=CC(F)(F)F + BrBr (bromine) ⇌ [N-]=[N+]=CC(Br)C(Br)C(F)(F)F	-0.698	-0.185
[N-]=[N+]=CC=CC(F)(F)F + C=CC=C (1,3-butadiene) ⇌ [N-]=[N+]=CC1CC=CCC1C(F)(F)F	-1.535	-0.871
COn1cccc1 + O[N+](=O)[O-] (nitric acid) ⇌ COn1cccc1[N+](=O)[O-] + O (water)	-1.136	-1.059
COn1cccc1 + ClCl (chlorine) ⇌ ClCOn1cccc1 + Cl (hydrogen chloride)	-1.287	-1.257
COn1cccc1 + O[N+](=O)[O-] (nitric acid) ⇌ COn1ccc([N+](=O)[O-])c1 + O (water)	-1.342	-1.284
COn1cccc1 + ClCl (chlorine) ⇌ COn1cccc1Cl + Cl (hydrogen chloride)	-1.138	-1.114
COn1cccc1 + ClCl (chlorine) ⇌ COn1ccc(Cl)c1 + Cl (hydrogen chloride)	-1.170	-1.155